Proton affinities of CCC(O)CN(C)C (computed, isolated molecules, 298.15 K, machine-learned potential, ±1.9 kJ/mol)

{"ion_formed": "CCC(O)C[NH+](C)C", "atom": "N", "proton_affinity_kj_per_mol": 975.4}